Computed tautomeric equilibria (gas phase, 298.15 K, ±0.5 kcal/mol)

| tautomer A | tautomer B | ΔH (A to B) (kcal/mol) | ΔG (A to B) (kcal/mol) | B at equilibrium (%) |
| --- | --- | --- | --- | --- |
| N=C(O)c1ncc(C(F)(F)F)cn1 | NC(=O)c1ncc(C(F)(F)F)cn1 | -11.2 | -11.9 | >99 |
| NC(O)=c1ncc(=C2CC2)cn1 | NC(=O)c1ncc(C2CC2)cn1 | -36.1 | -36.3 | >99 |
| N=C(O)c1ncc(C2CC2)cn1 | NC(=O)c1ncc(C2CC2)cn1 | -10.5 | -11.3 | >99 |
| N=C(O)c1ncc(CO)cn1 | NC(=O)c1ncc(CO)cn1 | -10.6 | -11.3 | >99 |